# Electron affinities of radicals (calculated, gas phase, 298.15 K, ±0.5 kcal/mol)

radical: anion; electron affinity (kcal/mol)
C=CC=CC(=O)[CH]F: C=CC=CC(=O)[CH-]F; 48.2
[O]Cc1cnc(O)cn1: [O-]Cc1cnc(O)cn1; 54.3
[O]c1cnc(CO)cn1: [O-]c1cnc(CO)cn1; 72.2
O=Cc1nccc([S])n1: O=Cc1nccc([S-])n1; 79.6